**Reaction enthalpies from bond strengths, calculated (gas phase, 298.15 K, bond dissociation enthalpies in kcal/mol, from a machine-learned potential, ±0.5 kcal/mol)**

CC(C)(C)CC(=O)C=CCC#N + hydrogen chloride, Cl → CC(C)(C)CCl + N#CCC=CC=O
Broken: C-C in CC(C)(C)CC(=O)C=CCC#N 84.4, Cl-H in hydrogen chloride, Cl 103.0
Formed: C-Cl in CC(C)(C)CCl 86.1, C-H in N#CCC=CC=O 90.4
ΔH = 187.4 - 176.5 = 10.9 kcal/mol

C#CCCC(N)O + methane, C → C#CCCC(C)O + ammonia, N
Broken: C-N in C#CCCC(N)O 87.8, C-H in methane, C 104.7
Formed: C-C in C#CCCC(C)O 86.4, N-H in ammonia, N 107.2
ΔH = 192.5 - 193.6 = -1.1 kcal/mol